Reaction energies (computed, gas phase, 298.15 K, ±3 kJ/mol)

reaction,type,ΔH (kJ/mol),ΔG (kJ/mol),log10 K
NCCNS(=O)(=O)CN + C = CCNS(=O)(=O)CN + CN,exchange of groups with methane,24,15,-2.7